## Conformers, computed (isolated molecules, atoms numbered as in the SMILES, hydrogens last, ±0.4 kJ/mol)

### C#C[C@H](C=C)OC/C=C/c1ccncc1

{"conformer": "1", "shape": "C2-C3-C4-C5 5°; C2-C3-O6-C7 -62°; C3-O6-C7-C8 -66°; O6-C7-C8-C9 119°; C8-C9-C10-C11 -15°", "relative_energy_kj_per_mol": 0.0}
{"conformer": "2", "shape": "C2-C3-C4-C5 2°; C2-C3-O6-C7 60°; C3-O6-C7-C8 175°; O6-C7-C8-C9 -2°; C8-C9-C10-C11 175°", "relative_energy_kj_per_mol": 1.6}
{"conformer": "3", "shape": "C2-C3-C4-C5 118°; C2-C3-O6-C7 -64°; C3-O6-C7-C8 -178°; O6-C7-C8-C9 -1°; C8-C9-C10-C11 0°", "relative_energy_kj_per_mol": 2.7}
{"conformer": "4", "shape": "C2-C3-C4-C5 6°; C2-C3-O6-C7 -66°; C3-O6-C7-C8 177°; O6-C7-C8-C9 126°; C8-C9-C10-C11 11°", "relative_energy_kj_per_mol": 3.2}
{"conformer": "5", "shape": "C2-C3-C4-C5 3°; C2-C3-O6-C7 61°; C3-O6-C7-C8 176°; O6-C7-C8-C9 125°; C8-C9-C10-C11 -178°", "relative_energy_kj_per_mol": 3.4}

### C#C[C@H](C=C)OC/C=C\c1ccncc1

{"conformer": "1", "shape": "C2-C3-C4-C5 5°; C2-C3-O6-C7 -67°; C3-O6-C7-C8 -177°; O6-C7-C8-C9 -97°; C8-C9-C10-C11 -143°", "relative_energy_kj_per_mol": 0.0}
{"conformer": "2", "shape": "C2-C3-C4-C5 117°; C2-C3-O6-C7 -67°; C3-O6-C7-C8 -177°; O6-C7-C8-C9 -99°; C8-C9-C10-C11 -143°", "relative_energy_kj_per_mol": 1.8}
{"conformer": "3", "shape": "C2-C3-C4-C5 -126°; C2-C3-O6-C7 -67°; C3-O6-C7-C8 179°; O6-C7-C8-C9 95°; C8-C9-C10-C11 -39°", "relative_energy_kj_per_mol": 3.0}
{"conformer": "4", "shape": "C2-C3-C4-C5 2°; C2-C3-O6-C7 63°; C3-O6-C7-C8 -177°; O6-C7-C8-C9 -146°; C8-C9-C10-C11 147°", "relative_energy_kj_per_mol": 3.0}

### C#C/C=C/CO[C@H](C=C)C(=C)C

{"conformer": "1", "shape": "C3-C4-C5-O6 2°; C4-C5-O6-C7 -174°; C5-O6-C7-C8 -170°; O6-C7-C8-C9 -1°; O6-C7-C10-C11 -131°", "relative_energy_kj_per_mol": 0.0}
{"conformer": "2", "shape": "C3-C4-C5-O6 6°; C4-C5-O6-C7 83°; C5-O6-C7-C8 -160°; O6-C7-C8-C9 1°; O6-C7-C10-C11 -125°", "relative_energy_kj_per_mol": 0.4}
{"conformer": "3", "shape": "C3-C4-C5-O6 -5°; C4-C5-O6-C7 -82°; C5-O6-C7-C8 -84°; O6-C7-C8-C9 -9°; O6-C7-C10-C11 -127°", "relative_energy_kj_per_mol": 2.9}
{"conformer": "4", "shape": "C3-C4-C5-O6 -126°; C4-C5-O6-C7 -176°; C5-O6-C7-C8 -170°; O6-C7-C8-C9 -1°; O6-C7-C10-C11 -129°", "relative_energy_kj_per_mol": 3.2}

### C#C/C=C\CO[C@H](C=C)C(=C)C

{"conformer": "1", "shape": "C3-C4-C5-O6 -128°; C4-C5-O6-C7 73°; C5-O6-C7-C8 -166°; O6-C7-C8-C9 -1°; O6-C7-C10-C11 -124°", "relative_energy_kj_per_mol": 0.0}
{"conformer": "2", "shape": "C3-C4-C5-O6 138°; C4-C5-O6-C7 178°; C5-O6-C7-C8 -171°; O6-C7-C8-C9 -4°; O6-C7-C10-C11 -131°", "relative_energy_kj_per_mol": 1.6}
{"conformer": "3", "shape": "C3-C4-C5-O6 -139°; C4-C5-O6-C7 -179°; C5-O6-C7-C8 -170°; O6-C7-C8-C9 -2°; O6-C7-C10-C11 -129°", "relative_energy_kj_per_mol": 2.5}
{"conformer": "4", "shape": "C3-C4-C5-O6 -126°; C4-C5-O6-C7 74°; C5-O6-C7-C8 -165°; O6-C7-C8-C9 -146°; O6-C7-C10-C11 -130°", "relative_energy_kj_per_mol": 2.8}
{"conformer": "5", "shape": "C3-C4-C5-O6 119°; C4-C5-O6-C7 -76°; C5-O6-C7-C8 -82°; O6-C7-C8-C9 -11°; O6-C7-C10-C11 -130°", "relative_energy_kj_per_mol": 4.1}

### C#C/C=C/CO[C@H](C=C)[C@@H]1CO1

{"conformer": "1", "shape": "C3-C4-C5-O6 4°; C4-C5-O6-C7 82°; C5-O6-C7-C8 -148°; O6-C7-C8-C9 130°; O6-C7-C10-C11 26°", "relative_energy_kj_per_mol": 0.0}
{"conformer": "2", "shape": "C3-C4-C5-O6 -2°; C4-C5-O6-C7 178°; C5-O6-C7-C8 -72°; O6-C7-C8-C9 121°; O6-C7-C10-C11 157°", "relative_energy_kj_per_mol": 1.2}
{"conformer": "3", "shape": "C3-C4-C5-O6 2°; C4-C5-O6-C7 -175°; C5-O6-C7-C8 -147°; O6-C7-C8-C9 4°; O6-C7-C10-C11 24°", "relative_energy_kj_per_mol": 1.3}
{"conformer": "4", "shape": "C3-C4-C5-O6 -9°; C4-C5-O6-C7 -85°; C5-O6-C7-C8 -85°; O6-C7-C8-C9 -6°; O6-C7-C10-C11 -101°", "relative_energy_kj_per_mol": 1.6}
{"conformer": "5", "shape": "C3-C4-C5-O6 0°; C4-C5-O6-C7 -178°; C5-O6-C7-C8 -149°; O6-C7-C8-C9 133°; O6-C7-C10-C11 27°", "relative_energy_kj_per_mol": 2.5}

### C#C/C=C/CO[C@H](C=C)CC#C

{"conformer": "1", "shape": "C3-C4-C5-O6 123°; C4-C5-O6-C7 -75°; C5-O6-C7-C8 -81°; O6-C7-C8-C9 -10°; O6-C7-C10-C11 -178°", "relative_energy_kj_per_mol": 0.0}
{"conformer": "2", "shape": "C3-C4-C5-O6 -3°; C4-C5-O6-C7 178°; C5-O6-C7-C8 -69°; O6-C7-C8-C9 122°; O6-C7-C10-C11 64°", "relative_energy_kj_per_mol": 0.2}
{"conformer": "3", "shape": "C3-C4-C5-O6 -1°; C4-C5-O6-C7 168°; C5-O6-C7-C8 -83°; O6-C7-C8-C9 -10°; O6-C7-C10-C11 -67°", "relative_energy_kj_per_mol": 0.5}
{"conformer": "4", "shape": "C3-C4-C5-O6 128°; C4-C5-O6-C7 -71°; C5-O6-C7-C8 -86°; O6-C7-C8-C9 -9°; O6-C7-C10-C11 -68°", "relative_energy_kj_per_mol": 1.0}
{"conformer": "5", "shape": "C3-C4-C5-O6 2°; C4-C5-O6-C7 -174°; C5-O6-C7-C8 -150°; O6-C7-C8-C9 5°; O6-C7-C10-C11 -172°", "relative_energy_kj_per_mol": 2.8}